Vibrations, computed (isolated molecules, harmonic)

**C[Si](C)(C)[C@@H]1CCN[C@@H]2CC[C@@]12N, C10H22N2Si**

Vibrational wavenumbers, cm⁻¹: 41, 98, 102, 154, 161, 174, 181, 185, 195, 198, 212, 227, 243, 260, 310, 329, 355, 387, 443, 478, 514, 611, 626, 637, 675, 696, 699, 713, 755, 767, 792, 802, 836, 856, 861, 873, 882, 890, 912, 932, 959, 980, 1015, 1037, 1057, 1093, 1102, 1140, 1182, 1190, 1202, 1218, 1226, 1237, 1256, 1278, 1281, 1288, 1297, 1309, 1333, 1366, 1367, 1377, 1435, 1451, 1456, 1462, 1464, 1468, 1473, 1481, 1487, 1492, 1504, 1510, 1669, 2925, 2947, 2989, 3021, 3025, 3025, 3035, 3065, 3077, 3080, 3084, 3101, 3102, 3103, 3106, 3116, 3122, 3126, 3139, 3481, 3515, 3571
Zero-point energy: 195.8 kcal/mol
Entropy at 298.15 K (vibrations below 60 cm^-1 counted as 60): 507.5 J/(mol K)
Rotational constants (GHz): 1.100, 0.537, 0.449

**C[Si](C)(C)[C@@H]1CCN[C@@H]2CC[C@]12N, C10H22N2Si**

Vibrational wavenumbers, cm⁻¹: 21, 82, 126, 147, 159, 167, 178, 187, 190, 207, 214, 238, 260, 277, 291, 336, 365, 389, 425, 461, 494, 546, 610, 635, 677, 696, 698, 709, 748, 761, 774, 804, 838, 859, 860, 873, 881, 904, 916, 941, 973, 992, 998, 1035, 1054, 1096, 1107, 1135, 1163, 1178, 1198, 1210, 1229, 1258, 1262, 1278, 1284, 1286, 1293, 1297, 1339, 1353, 1364, 1384, 1405, 1453, 1458, 1460, 1468, 1468, 1472, 1475, 1479, 1487, 1497, 1506, 1654, 2930, 2947, 2957, 3023, 3026, 3027, 3029, 3066, 3073, 3079, 3082, 3102, 3103, 3104, 3110, 3120, 3126, 3135, 3144, 3479, 3533, 3568
Zero-point energy: 195.5 kcal/mol
Entropy at 298.15 K (vibrations below 60 cm^-1 counted as 60): 508.0 J/(mol K)
Rotational constants (GHz): 1.079, 0.546, 0.460

**C[Si](C)(C)[C@@H]1CCN[C@H]2N[C@H]21, C8H18N2Si**

Vibrational wavenumbers, cm⁻¹: 43, 59, 106, 141, 149, 160, 166, 190, 194, 207, 277, 283, 296, 352, 422, 477, 525, 622, 656, 675, 695, 699, 718, 761, 768, 775, 824, 834, 858, 861, 874, 888, 927, 957, 985, 1005, 1040, 1082, 1108, 1158, 1169, 1201, 1233, 1244, 1271, 1283, 1288, 1289, 1295, 1321, 1367, 1385, 1415, 1457, 1458, 1460, 1461, 1471, 1472, 1477, 1483, 1498, 1500, 2995, 3004, 3025, 3026, 3026, 3057, 3072, 3106, 3106, 3107, 3108, 3110, 3110, 3112, 3115, 3152, 3514, 3528
Zero-point energy: 159.5 kcal/mol
Entropy at 298.15 K (vibrations below 60 cm^-1 counted as 60): 477.3 J/(mol K)
Rotational constants (GHz): 1.597, 0.632, 0.561

**C[Si](C)(C)[C@@H]1CCNN[C@@H](Cc2ncns2)C1, C11H22N4SSi**

Vibrational wavenumbers, cm⁻¹: 24, 32, 49, 58, 74, 102, 134, 151, 156, 166, 189, 196, 207, 214, 216, 250, 262, 290, 296, 313, 352, 402, 427, 488, 521, 541, 586, 608, 629, 652, 673, 679, 697, 700, 750, 762, 766, 784, 788, 804, 847, 855, 866, 872, 889, 901, 924, 928, 945, 989, 1032, 1046, 1065, 1093, 1121, 1135, 1165, 1181, 1191, 1208, 1231, 1266, 1283, 1286, 1290, 1291, 1298, 1298, 1305, 1330, 1353, 1377, 1384, 1397, 1409, 1424, 1457, 1460, 1464, 1469, 1474, 1481, 1482, 1483, 1484, 1488, 1502, 1526, 1535, 2952, 2980, 2995, 3021, 3022, 3024, 3025, 3040, 3048, 3066, 3072, 3093, 3100, 3103, 3104, 3106, 3108, 3109, 3115, 3227, 3360, 3552
Zero-point energy: 207.3 kcal/mol
Entropy at 298.15 K (vibrations below 60 cm^-1 counted as 60): 594.1 J/(mol K)
Rotational constants (GHz): 0.506, 0.304, 0.220

**C[Si](C)(C)[C@@H]1CCNc2ncccc2C1, C12H20N2Si**

Vibrational wavenumbers, cm⁻¹: 24, 52, 90, 98, 125, 144, 156, 163, 174, 191, 199, 215, 244, 279, 286, 306, 353, 378, 434, 474, 513, 545, 593, 606, 634, 676, 695, 698, 722, 734, 763, 783, 790, 802, 809, 848, 858, 864, 874, 885, 906, 959, 973, 986, 1007, 1063, 1081, 1104, 1128, 1150, 1182, 1196, 1213, 1268, 1273, 1287, 1288, 1295, 1303, 1313, 1332, 1336, 1370, 1393, 1403, 1458, 1459, 1460, 1463, 1469, 1473, 1476, 1477, 1481, 1489, 1508, 1525, 1633, 1640, 2979, 2982, 3012, 3019, 3026, 3026, 3026, 3062, 3067, 3084, 3106, 3107, 3108, 3110, 3111, 3112, 3169, 3176, 3212, 3556
Zero-point energy: 188.6 kcal/mol
Entropy at 298.15 K (vibrations below 60 cm^-1 counted as 60): 534.1 J/(mol K)
Rotational constants (GHz): 1.049, 0.313, 0.267

**C[Si](C)(C)[C@@H]1CCOC1, C7H16OSi**

Vibrational wavenumbers, cm⁻¹: 33, 54, 106, 121, 142, 160, 167, 182, 196, 203, 228, 292, 350, 464, 630, 661, 675, 700, 702, 744, 763, 794, 860, 862, 867, 893, 921, 952, 969, 979, 1080, 1093, 1127, 1194, 1226, 1254, 1277, 1288, 1290, 1295, 1297, 1345, 1372, 1401, 1459, 1460, 1460, 1471, 1472, 1477, 1492, 1528, 1536, 3001, 3011, 3013, 3026, 3026, 3029, 3044, 3081, 3092, 3107, 3108, 3109, 3110, 3111, 3112, 3115
Zero-point energy: 136.8 kcal/mol
Entropy at 298.15 K (vibrations below 60 cm^-1 counted as 60): 458.9 J/(mol K)
Rotational constants (GHz): 2.216, 0.855, 0.782